## Computed enthalpies of isomers of C5H11N3O (isolated molecules, 298.15 K, from a machine-learned potential, ±0.19 kcal/mol)

isomer: relative enthalpy (kcal/mol)
CC(=O)[C@H]1CN[C@@H](N)N1: 1.2
CC(=O)[C@H]1CN[C@H](N)N1: 0.0